Geometry, calculated (isolated molecules, Å, at the energy minimum)

C=CC[C@H](Cl)CCC(F)(F)F, C7H10ClF3:

Rotational constants (GHz): 1.166, 0.496, 0.380

21
C=CC[C@H](Cl)CCC(F)(F)F C7H10ClF3
C 1.82 -1.19 -2.26
C 1.55 0.07 -1.90
C 1.86 0.64 -0.55
C 0.60 1.09 0.18
Cl 1.09 1.99 1.66
C -0.31 -0.06 0.54
C -1.60 0.39 1.20
C -2.54 -0.75 1.45
F -2.89 -1.36 0.31
F -2.01 -1.68 2.25
F -3.68 -0.33 2.03
H 2.30 -1.88 -1.57
H 1.59 -1.55 -3.25
H 1.08 0.73 -2.62
H 2.52 1.51 -0.67
H 2.39 -0.09 0.06
H 0.06 1.83 -0.43
H 0.23 -0.74 1.20
H -0.53 -0.60 -0.37
H -1.41 0.87 2.17
H -2.13 1.11 0.58

C=CC[C@H](Cl)CCCCl, C7H12Cl2:

Rotational constants (GHz): 1.152, 0.776, 0.527

21
C=CC[C@H](Cl)CCCCl C7H12Cl2
C 0.97 0.32 -3.03
C -0.10 0.52 -2.26
C -0.16 1.49 -1.13
C -0.46 0.80 0.19
Cl -0.74 2.06 1.45
C 0.64 -0.14 0.64
C 0.42 -0.82 1.98
C -0.93 -1.51 2.12
Cl -1.19 -2.73 0.84
H 0.96 -0.39 -3.84
H 1.89 0.87 -2.86
H -1.00 -0.05 -2.46
H 0.79 2.03 -1.04
H -0.94 2.23 -1.31
H -1.41 0.27 0.12
H 0.75 -0.89 -0.14
H 1.58 0.42 0.67
H 1.21 -1.55 2.15
H 0.48 -0.08 2.78
H -1.75 -0.80 2.05
H -1.00 -2.03 3.07